Calculated bonds broken and formed (isolated molecules, 298.15 K, bond dissociation enthalpies in kcal/mol, ±0.5 kcal/mol):

C#CCC(=O)OCCl + Br → C#CCC(=O)Br + OCCl; broken C-O in C#CCC(=O)OCCl 95.8, Br-H in Br 87.2; formed C-Br in C#CCC(=O)Br 68.8, O-H in OCCl 105.2; ΔH 183.0 - 174.0 = 9.0 kcal/mol

CC(=O)Nc1ccnc(C(=O)O)c1 + Cl → CC(=O)Nc1ccnc(Cl)c1 + O=CO; broken C-C in CC(=O)Nc1ccnc(C(=O)O)c1 104.0, Cl-H in Cl 103.0; formed C-Cl in CC(=O)Nc1ccnc(Cl)c1 93.1, C-H in O=CO 98.4; ΔH 207.0 - 191.5 = 15.5 kcal/mol

CC(=O)OC=CC[SiH3] + Cl → CC(=O)Cl + OC=CC[SiH3]; broken C-O in CC(=O)OC=CC[SiH3] 71.6, Cl-H in Cl 103.0; formed C-Cl in CC(=O)Cl 84.2, O-H in OC=CC[SiH3] 79.7; ΔH 174.6 - 163.9 = 10.7 kcal/mol